Bond dissociation enthalpy by substituent (computed, isolated molecules, 298.15 K, from a machine-learned potential, ±0.6 kcal/mol)

substituent: molecule; product; bond dissociation enthalpy (kcal/mol)
carboxy: NC(CCl)CC(=O)O; [NH]C(CCl)CC(=O)O + [H]; 101.7
hydroxymethyl: NC(CCl)CCO; [NH]C(CCl)CCO + [H]; 101.8
ethynyl: C#CCC(N)CCl; C#CCC([NH])CCl + [H]; 102.3
cyano: N#CCC(N)CCl; N#CCC([NH])CCl + [H]; 102.4
nitro: NC(CCl)C[N+](=O)[O-]; [NH]C(CCl)C[N+](=O)[O-] + [H]; 103.5

dimethylamino: Cc1ccc(PCN(C)C)cc1; Cc1ccc(P[CH]N(C)C)cc1 + [H]; 88.0
4-cyanophenyl: Cc1ccc(PCc2ccc(C#N)cc2)cc1; Cc1ccc(P[CH]c2ccc(C#N)cc2)cc1 + [H]; 89.6
dimethylphosphino: Cc1ccc(PCP(C)C)cc1; Cc1ccc(P[CH]P(C)C)cc1 + [H]; 92.8
2-oxopropyl: CC(=O)CCPc1ccc(C)cc1; CC(=O)C[CH]Pc1ccc(C)cc1 + [H]; 96.3
H: CPc1ccc(C)cc1; [CH2]Pc1ccc(C)cc1 + [H]; 97.5